## Bond strengths (computed, isolated molecules, 298.15 K, some bonds left out, from a machine-learned potential, ±2 kJ/mol)

### CP(C)C1CCOCC1

bond: radicals formed, bond dissociation enthalpy (kJ/mol)
C-P: C[P]C + [CH]1CCOCC1, 298.6
C-P: [CH3] (methyl radical) + C[P]C1CCOCC1, 312.1
C-H: CP(C)[C]1CCOCC1 + [H] (hydrogen atom), 393.9
C-H: [CH2]P(C)C1CCOCC1 + [H] (hydrogen atom), 407.3
C-H: CP(C)C1[CH]COCC1 + [H] (hydrogen atom), 421.8

### CP(C)C1CCc2cc[nH]c21

C-P: C[P]C + [CH]1CCc2cc[nH]c21, 244.6
C-P: [CH3] (methyl radical) + C[P]C1CCc2cc[nH]c21, 310.4
C-H: CP(C)[C]1CCc2cc[nH]c21 + [H] (hydrogen atom), 337.7
N-H: CP(C)C1CCC2=C1[N]C=C2 + [H] (hydrogen atom), 366.1
C-H: CP(C)C1C[CH]c2cc[nH]c21 + [H] (hydrogen atom), 368.6
C-H: CP(C)C1[CH]Cc2cc[nH]c21 + [H] (hydrogen atom), 399.0
C-H: [CH2]P(C)C1CCc2cc[nH]c21 + [H] (hydrogen atom), 400.5
C-H: CP(C)C1CCc2[c]c[nH]c21 + [H] (hydrogen atom), 496.8
C-H: CP(C)C1CCc2c[c][nH]c21 + [H] (hydrogen atom), 498.1

### CP(C)C1CNCC1CC(N)=O

C-P: C[P]C + NC(=O)CC1[CH]CNC1, 299.1
C-P: [CH3] (methyl radical) + C[P]C1CNCC1CC(N)=O, 313.8
C-C: CP(C)C1[CH]CNC1 + [CH2]C(N)=O, 358.1
C-C: [CH2]C1CNCC1P(C)C + N[C]=O, 370.6
C-H: CP(C)C1[CH]NCC1CC(N)=O + [H] (hydrogen atom), 381.1
C-H: CP(C)C1CN[CH]C1CC(N)=O + [H] (hydrogen atom), 385.2
C-H: CP(C)[C]1CNCC1CC(N)=O + [H] (hydrogen atom), 385.6
N-H: CP(C)C1C[N]CC1CC(N)=O + [H] (hydrogen atom), 390.0
C-H: CP(C)C1CNCC1[CH]C(N)=O + [H] (hydrogen atom), 393.5
C-H: CP(C)C1CNC[C]1CC(N)=O + [H] (hydrogen atom), 398.9
C-H: [CH2]P(C)C1CNCC1CC(N)=O + [H] (hydrogen atom), 408.8
C-N: CP(C)C1CNCC1C[C]=O + [NH2] (amino radical), 417.0
N-H: CP(C)C1CNCC1CC([NH])=O + [H] (hydrogen atom), 474.5

### CP(C)C1CNCOC1NN

N-N: CP(C)C1CNCOC1[NH] + [NH2] (amino radical), 277.8
C-N: CP(C)C1[CH]OCNC1 + [NH]N, 285.5
C-P: C[P]C + NNC1[CH]CNCO1, 302.1
C-P: [CH3] (methyl radical) + C[P]C1CNCOC1NN, 307.2
N-H: CP(C)C1CNCOC1[N]N + [H] (hydrogen atom), 339.9
N-H: CP(C)C1CNCOC1N[NH] + [H] (hydrogen atom), 347.4
C-H: CP(C)C1[CH]NCOC1NN + [H] (hydrogen atom), 393.1
C-H: CP(C)C1CNCO[C]1NN + [H] (hydrogen atom), 394.1
C-H: CP(C)[C]1CNCOC1NN + [H] (hydrogen atom), 397.9
C-H: [CH2]P(C)C1CNCOC1NN + [H] (hydrogen atom), 399.5
C-H: CP(C)C1CN[CH]OC1NN + [H] (hydrogen atom), 403.9
N-H: CP(C)C1C[N]COC1NN + [H] (hydrogen atom), 410.4

### CP(C)C1COCC1[N+](=O)[O-]

C-N: CP(C)C1[CH]COC1 + O=[N+][O-], 246.3
C-P: C[P]C + O=[N+]([O-])C1[CH]COC1, 296.1
C-P: [CH3] (methyl radical) + C[P]C1COCC1[N+](=O)[O-], 313.2
C-H: CP(C)C1COC[C]1[N+](=O)[O-] + [H] (hydrogen atom), 382.5
C-H: CP(C)[C]1COCC1[N+](=O)[O-] + [H] (hydrogen atom), 386.4
C-H: CP(C)C1CO[CH]C1[N+](=O)[O-] + [H] (hydrogen atom), 386.9
C-H: CP(C)C1[CH]OCC1[N+](=O)[O-] + [H] (hydrogen atom), 393.3
C-H: [CH2]P(C)C1COCC1[N+](=O)[O-] + [H] (hydrogen atom), 406.1

### CP(C)C1COc2cc3ccccc3cc21

C-P: C[P]C + [CH]1COc2cc3ccccc3cc21, 247.0
C-P: [CH3] (methyl radical) + C[P]C1COc2cc3ccccc3cc21, 312.8
C-H: CP(C)[C]1COc2cc3ccccc3cc21 + [H] (hydrogen atom), 347.6
C-H: CP(C)C1[CH]Oc2cc3ccccc3cc21 + [H] (hydrogen atom), 392.9
C-H: [CH2]P(C)C1COc2cc3ccccc3cc21 + [H] (hydrogen atom), 406.7
C-H: CP(C)C1COc2cc3ccccc3[c]c21 + [H] (hydrogen atom), 471.5
C-H: CP(C)C1COc2cc3c[c]ccc3cc21 + [H] (hydrogen atom), 471.5
C-H: CP(C)C1COc2cc3ccc[c]c3cc21 + [H] (hydrogen atom), 472.1
C-H: CP(C)C1COc2cc3cc[c]cc3cc21 + [H] (hydrogen atom), 472.6
C-H: CP(C)C1COc2cc3[c]cccc3cc21 + [H] (hydrogen atom), 472.8
C-H: CP(C)C1COc2[c]c3ccccc3cc21 + [H] (hydrogen atom), 482.9

### CP(C)C1CSCCC2NCCCC21

C-P: C[P]C + [CH]1CSCCC2NCCCC12, 271.3
C-P: [CH3] (methyl radical) + C[P]C1CSCCC2NCCCC21, 299.8
C-H: CP(C)C1CSCC[C]2NCCCC21 + [H] (hydrogen atom), 364.6
C-H: CP(C)[C]1CSCCC2NCCCC12 + [H] (hydrogen atom), 367.1
C-H: CP(C)C1[CH]SCCC2NCCCC21 + [H] (hydrogen atom), 368.4
C-H: CP(C)C1CS[CH]CC2NCCCC21 + [H] (hydrogen atom), 376.3
C-H: CP(C)C1CSCCC2N[CH]CCC21 + [H] (hydrogen atom), 385.9
C-H: CP(C)C1CSCCC2NCCC[C]21 + [H] (hydrogen atom), 386.7
N-H: CP(C)C1CSCCC2[N]CCCC21 + [H] (hydrogen atom), 388.0
C-H: CP(C)C1CSC[CH]C2NCCCC21 + [H] (hydrogen atom), 398.4
C-H: [CH2]P(C)C1CSCCC2NCCCC21 + [H] (hydrogen atom), 402.7
C-H: CP(C)C1CSCCC2NCC[CH]C21 + [H] (hydrogen atom), 410.7
C-H: CP(C)C1CSCCC2NC[CH]CC21 + [H] (hydrogen atom), 415.3